Computed binding of pairs of molecules (isolated molecules, best geometry found, against the relaxed molecules far apart, from a machine-learned potential, ±0.1 kcal/mol)

pair: energy gained on contact (kcal/mol); closest contact
C#CCC(O)O with CNC: 9.3; H···N 1.85 Å